Computed reaction energies (gas phase, 298.15 K, from a machine-learned potential, ±0.6 kcal/mol)

reaction                                                              type                                     heat of reaction (kcal/mol)
C#CCC=CC#N + 1,3-butadiene, C=CC=C → C#CCC1CC=CCC1C#N                 Diels-Alder reaction with 1,3-butadiene  -40.4
C#CCC=CC#N + chlorine, ClCl → C#CC(Cl)C=CC#N + hydrogen chloride, Cl  chlorination of a saturated carbon       -24.0